Reaction enthalpies from bond strengths (calculated, gas phase, 298.15 K, bond dissociation enthalpies in kcal/mol, from a machine-learned potential, ±0.5 kcal/mol)

CC(C)(C)CC(O)CS + hydrogen chloride (Cl) -> CC(C)(Cl)CC(O)CS + methane (C): ΔH -0.7 kcal/mol
  broken: C-C in CC(C)(C)CC(O)CS 85.6, Cl-H in hydrogen chloride (Cl) 103.0
  formed: C-Cl in CC(C)(Cl)CC(O)CS 84.6, C-H in methane (C) 104.7